## Enthalpies of isomers (calculated, gas phase, 298.15 K, ±0.3 kcal/mol)

### C13H14N2O3

| isomer | relative enthalpy (kcal/mol) |
| --- | --- |
| CC(=O)[C@@H]1C[C@@H](O)c2c1ccn2Cc1ccno1 | 2.8 |
| CC(=O)[C@@H]1C[C@H](O)c2c1ccn2Cc1ccno1 | 0.0 |

### C11H16N2O6S

| isomer | relative enthalpy (kcal/mol) |
| --- | --- |
| CC(=O)N[C@@]1(C(=O)NC(=O)S(C)(=O)=O)C[C@H]2COC[C@@H]21 | 25.1 |
| CC(=O)N[C@@]1(C(=O)NC(=O)S(C)(=O)=O)C[C@H]2COC[C@H]21 | 0.0 |
| CC(=O)N[C@@]1(C(=O)NC(=O)S(C)(=O)=O)C[C@@H]2COC[C@@H]21 | 0.0 |

### C7H10ClNO3

| isomer | relative enthalpy (kcal/mol) |
| --- | --- |
| O=C1NC(=O)[C@H](CCO)[C@@H]1CCl | 1.7 |
| O=C1NC(=O)[C@@H](CCO)[C@@H]1CCl | 0.0 |